## Isomers (computed, isolated molecules, 298.15 K)

### C8H12N2O3 (±1 kJ/mol)

isomer: ΔH relative to the lowest isomer listed (kJ/mol)
CO/C(COC(C)=O)=N/CCC#N: 0
CO/C(COC(C)=O)=N\CCC#N: 12

### C13H26F3O2PSi (±1.3 kJ/mol)

CCO[C@]1([C@@H]([C@H](C(F)(F)F)[Si](C)(C)C)P(C)C)CCO1: 0
CCO[C@]1([C@H]([C@@H](C(F)(F)F)[Si](C)(C)C)P(C)C)CCO1: 3
CCO[C@]1([C@@H]([C@@H](C(F)(F)F)[Si](C)(C)C)P(C)C)CCO1: 5
CCO[C@]1([C@H]([C@H](C(F)(F)F)[Si](C)(C)C)P(C)C)CCO1: 5

### C11H23N (±2 kJ/mol)

CC(C)(C)[C@H]1CCC[C@@H](CN)C1: 0
CC(C)(C)[C@H]1CCCC[C@H]1CN: 21
CN[C@H]1CCC[C@@H](C(C)(C)C)C1: 22
CC(C)[C@H]1CNC[C@@H]1C(C)(C)C: 36
CC(C)[C@H]1CCC[C@@H](N(C)C)C1: 53
CN(C)[C@H]1CC[C@H](C(C)(C)C)C1: 58
CC(C)/C=C/N(C)CC(C)(C)C: 92